**Reaction enthalpies from bond strengths (calculated, gas phase, 298.15 K, bond dissociation enthalpies in kJ/mol, ±3 kJ/mol)**

CC(=O)Nc1cccc2ccc(C(C)=O)cc12 + F -> CF + CC(=O)Nc1cccc2ccc(C=O)cc12: ΔH 85.1 kJ/mol
  broken: C-C in CC(=O)Nc1cccc2ccc(C(C)=O)cc12 356.5, F-H in F 570.3
  formed: C-F in CF 461.5, C-H in CC(=O)Nc1cccc2ccc(C=O)cc12 380.2